# Conformers (computed, isolated molecules, atoms numbered as in the SMILES, hydrogens last, from a machine-learned potential, ±0.004 eV)

## O=CC[C@@H](CCl)c1ccc(C(F)(F)F)cc1

{"conformer": "1", "shape": "O1-C2-C3-C4 2°; C2-C3-C4-C5 70°; C3-C4-C5-Cl6 60°; C3-C4-C7-C8 -39°; C9-C10-C11-F12 148°", "energy_above_the_lowest_ev": 0.000}
{"conformer": "2", "shape": "O1-C2-C3-C4 -8°; C2-C3-C4-C5 167°; C3-C4-C5-Cl6 -63°; C3-C4-C7-C8 117°; C9-C10-C11-F12 88°", "energy_above_the_lowest_ev": 0.001}
{"conformer": "3", "shape": "O1-C2-C3-C4 2°; C2-C3-C4-C5 71°; C3-C4-C5-Cl6 -175°; C3-C4-C7-C8 118°; C9-C10-C11-F12 150°", "energy_above_the_lowest_ev": 0.038}
{"conformer": "4", "shape": "O1-C2-C3-C4 6°; C2-C3-C4-C5 -58°; C3-C4-C5-Cl6 -60°; C3-C4-C7-C8 94°; C9-C10-C11-F12 31°", "energy_above_the_lowest_ev": 0.043}
{"conformer": "5", "shape": "O1-C2-C3-C4 -11°; C2-C3-C4-C5 164°; C3-C4-C5-Cl6 -176°; C3-C4-C7-C8 113°; C9-C10-C11-F12 90°", "energy_above_the_lowest_ev": 0.047}

## NCc1ccc2cccc(C(=O)O)c2c1

{"conformer": "1", "shape": "H16-N1-C2-C3 -66°; N1-C2-C3-C4 -54°; C9-C10-C11-O12 168°; C10-C11-O13-H25 179°", "energy_above_the_lowest_ev": 0.000}
{"conformer": "2", "shape": "H16-N1-C2-C3 58°; N1-C2-C3-C4 80°; C9-C10-C11-O12 -170°; C10-C11-O13-H25 -179°", "energy_above_the_lowest_ev": 0.016}
{"conformer": "3", "shape": "H16-N1-C2-C3 60°; N1-C2-C3-C4 -103°; C9-C10-C11-O12 -160°; C10-C11-O13-H25 -178°", "energy_above_the_lowest_ev": 0.076}
{"conformer": "4", "shape": "H16-N1-C2-C3 60°; N1-C2-C3-C4 -78°; C9-C10-C11-O12 -23°; C10-C11-O13-H25 -178°", "energy_above_the_lowest_ev": 0.080}
{"conformer": "5", "shape": "H16-N1-C2-C3 -67°; N1-C2-C3-C4 160°; C9-C10-C11-O12 -28°; C10-C11-O13-H25 -179°", "energy_above_the_lowest_ev": 0.091}

## CS(=O)(=O)CC#N

{"conformer": "1", "shape": "C1-S2-C5-C6 -55°", "energy_above_the_lowest_ev": 0.000}
{"conformer": "2", "shape": "C1-S2-C5-C6 -180°", "energy_above_the_lowest_ev": 0.112}

## 3-acetoxypyridine, CC(=O)Oc1cccnc1

{"conformer": "1", "shape": "C1-C2-O4-C5 180°; C2-O4-C5-C6 88°", "energy_above_the_lowest_ev": 0.000}
{"conformer": "2", "shape": "C1-C2-O4-C5 -180°; C2-O4-C5-C6 -124°", "energy_above_the_lowest_ev": 0.001}
{"conformer": "3", "shape": "C1-C2-O4-C5 -1°; C2-O4-C5-C6 95°", "energy_above_the_lowest_ev": 0.179}

## CC=C=CCC(C)(C)C

{"conformer": "1", "shape": "C3-C4-C5-C6 111°; C4-C5-C6-C7 60°", "energy_above_the_lowest_ev": 0.000}
{"conformer": "2", "shape": "C3-C4-C5-C6 -109°; C4-C5-C6-C7 -59°", "energy_above_the_lowest_ev": 0.005}
{"conformer": "3", "shape": "C3-C4-C5-C6 113°; C4-C5-C6-C7 59°", "energy_above_the_lowest_ev": 0.005}
{"conformer": "4", "shape": "C3-C4-C5-C6 -2°; C4-C5-C6-C7 -179°", "energy_above_the_lowest_ev": 0.074}

## C#CCC(=S)OCOc1ccccc1

{"conformer": "1", "shape": "C2-C3-C4-S5 -113°; C3-C4-O6-C7 -175°; C4-O6-C7-O8 178°; O6-C7-O8-C9 -79°; C7-O8-C9-C10 -164°", "energy_above_the_lowest_ev": 0.000}
{"conformer": "2", "shape": "C2-C3-C4-S5 -120°; C3-C4-O6-C7 -171°; C4-O6-C7-O8 76°; O6-C7-O8-C9 72°; C7-O8-C9-C10 -11°", "energy_above_the_lowest_ev": 0.024}
{"conformer": "3", "shape": "C2-C3-C4-S5 124°; C3-C4-O6-C7 -177°; C4-O6-C7-O8 79°; O6-C7-O8-C9 75°; C7-O8-C9-C10 168°", "energy_above_the_lowest_ev": 0.032}
{"conformer": "4", "shape": "C2-C3-C4-S5 109°; C3-C4-O6-C7 178°; C4-O6-C7-O8 175°; O6-C7-O8-C9 -78°; C7-O8-C9-C10 9°", "energy_above_the_lowest_ev": 0.034}